## Heats of reaction, computed (isolated molecules, 298.15 K, machine-learned potential, ±0.5 kcal/mol)

reaction	type	heat of reaction (kcal/mol)	Gibbs energy of reaction (kcal/mol)	log10 K
C=Cc1cnno1 + Br = BrCCc1cnno1	addition of hydrogen bromide to the C=C bond	-14.4	-4.0	2.9
C=Cc1cnno1 + BrBr = BrCC(Br)c1cnno1	addition of bromine to the C=C bond	-23.1	-12.2	8.9
C=Cc1cnno1 + Br = CC(Br)c1cnno1	addition of hydrogen bromide to the C=C bond	-13.9	-3.5	2.6
C=Cc1cnno1 + O = CC(O)c1cnno1	addition of water to the C=C bond	-8.8	2.1	-1.5
CN(C)C(O)Cl = CN(C)C(=O)Cl + [H][H]	loss of hydrogen from the alcohol	4.4	-5.4	4.0
CN(C)C(O)Cl + O = CN(C)C(O)O + Cl	exchange of chlorine for hydroxyl	1.8	2.7	-2.0
CN(C)C(O)Cl + ClCl = CN(C)C(O)(Cl)Cl + Cl	chlorination of a saturated carbon	-24.9	-23.8	17.4
CN(C)C(O)Cl + ClCl = CN(CCl)C(O)Cl + Cl	chlorination of a saturated carbon	-29.6	-28.5	20.9
CC1COCCC1C#N + C = C#N + CC1CCOCC1C	exchange of groups with methane	9.8	9.5	-7.0
CC1COCCC1C#N + O = CC1COCCC1C(N)=O	addition of water to the C≡N bond	-16.8	-6.0	4.4
CC1COCCC1C#N + ClCl = CC1COC(Cl)CC1C#N + Cl	chlorination of a saturated carbon	-33.6	-32.9	24.1
CC1COCCC1C#N + ClCl = CC1C(C#N)CCOC1Cl + Cl	chlorination of a saturated carbon	-33.2	-32.5	23.8
CN1COCC(N)C1 + ClCl = CN1COCC(N)C1Cl + Cl	chlorination of a saturated carbon	-36.1	-35.5	26.0
CN1COCC(N)C1 + ClCl = CN1COC(Cl)C(N)C1 + Cl	chlorination of a saturated carbon	-34.3	-33.4	24.5
C=C(C)C=CO + C=C = CC1=CC(O)CCC1	Diels-Alder reaction with ethylene	-38.5	-25.0	18.3
C=C(C)C=CO + ClCl = C=C(C=CO)CCl + Cl	chlorination of a saturated carbon	-26.8	-25.9	19.0
C=C(C)C=CO + [H][H] = CC(C)C=CO	hydrogenation of the C=C bond	-24.3	-16.1	11.8
C=C(C)C=CO + C=CC=C = CC1(C=CO)CC=CCC1	Diels-Alder reaction with 1,3-butadiene	-33.8	-18.8	13.8